**Tautomeric equilibria (calculated, isolated molecules, 298.15 K, ±0.4 kcal/mol)**

| tautomer A | tautomer B | ΔH (A to B) (kcal/mol) | ΔG (A to B) (kcal/mol) |
| --- | --- | --- | --- |
| O=C(CO)NCCO | OCCN=C(O)CO | 11.8 | 12.6 |
| O=C(CO)NCCO | O=CC(O)NCCO | 19.1 | 19.5 |
| O=C(CO)NCCO | OC=C(O)NCCO | 26.1 | 26.3 |